A relaxed molecule, computed positions (Å). Atoms in the order of the SMILES, hydrogens last

C=C/C=C(/C=C)C(=O)CC:

Positions:
C1 -2.571 -1.235 -2.380
C2 -1.590 -0.643 -1.686
C3 -1.760 -0.172 -0.327
C4 -0.794 0.403 0.419
C5 -1.043 0.854 1.780
C6 -0.159 1.518 2.538
C7 0.599 0.569 -0.128
O8 0.898 1.514 -0.825
C9 1.583 -0.516 0.242
C10 2.997 -0.230 -0.230
H11 -2.418 -1.572 -3.393
H12 -3.550 -1.386 -1.944
H13 -0.625 -0.492 -2.155
H14 -2.744 -0.295 0.115
H15 -2.027 0.633 2.178
H16 0.824 1.780 2.168
H17 -0.411 1.830 3.539
H18 1.533 -0.653 1.325
H19 1.196 -1.446 -0.186
H20 3.665 -1.041 0.052
H21 3.028 -0.112 -1.311
H22 3.370 0.694 0.208

Bonds of each atom but hydrogen, with their lengths:
C1: C2 1.340, H11 1.078, H12 1.082
C2: C1 1.340, C3 1.448, H13 1.084
C3: C2 1.448, C4 1.349, H14 1.086
C4: C3 1.349, C5 1.455, C7 1.506
C5: C4 1.455, C6 1.340, H15 1.084
C6: C5 1.340, H16 1.083, H17 1.078
C7: C4 1.506, O8 1.212, C9 1.511
O8: C7 1.212
C9: C7 1.511, C10 1.518, H18 1.093, H19 1.094
C10: C9 1.518, H20 1.088, H21 1.088, H22 1.088

C3=C4 Z: C2 and C7 on the same side